# (CdO)3 clusters by shape (from a machine-learned potential, ±0.4 kcal/mol), calculated

| shape | neighbours per atom | length × width × height (Å) | energy above the lowest (kcal/mol) |
| --- | --- | --- | --- |
| chain | 1.7 | 8.5 × 1.7 × 1.0 | 39.4 |
| flat ring | 2.0 | 3.8 × 3.8 × 0.0 | 0.0 |

Lowest (Å):
Cd (-0.56, 2.38, -0.28); O (0.00, 3.57, -1.83); Cd (1.09, 2.11, -2.71); Cd (0.75, -0.19, -0.90); O (-0.44, 0.55, 0.56); O (1.72, 0.19, -2.63)

* * *

# (CdSe)24 clusters by shape (±1.7 kJ/mol)

| shape | neighbours per atom | length × width × height (Å) | energy above the lowest of the shapes tried (kJ/mol) |
| --- | --- | --- | --- |
| irregular | 3.5 | 11.1 × 10.8 × 7.7 | 0 |
| stack of 4 rings of 12 atoms | 3.5 | 10.3 × 10.0 × 8.5 | 810 |
| stack of 6 rings of 8 atoms | 3.7 | 14.0 × 6.7 × 6.7 | 457 |
| stack of 8 rings of 6 atoms | 3.8 | 19.2 × 5.8 × 5.0 | 320 |

Lowest (Å):
48
Cd24Se24
Cd      1.246     -0.088      1.126
Se     -0.507     -0.005      3.029
Cd      0.837      0.094      5.205
Se      0.119      0.343      7.742
Se     -0.013      1.579     -0.485
Cd     -0.741      2.392      1.970
Se     -0.944      3.184      5.198
Cd     -0.012      2.992      7.647
Cd     -0.301      6.258      0.907
Se     -1.966      4.703      1.917
Cd     -1.181      5.558      4.263
Se     -0.047      5.235      8.965
Se      0.373      8.741      0.984
Cd      1.302      8.342      3.440
Se     -0.697      7.929      5.085
Cd      0.619      6.858      7.014
Se      3.448     -1.154      0.442
Cd      4.293     -0.631      2.837
Se      3.312     -0.911      5.172
Cd      2.532      0.623      8.356
Cd      2.147      2.762     -0.797
Se      2.806      2.295      2.710
Cd      1.603      3.414      4.765
Se      2.806      3.191      7.104
Se      1.907      5.385     -0.233
Cd      2.993      4.834      2.087
Se      2.504      5.926      4.440
Cd      2.507      5.182      9.048
Cd      2.557      8.042     -0.074
Se      3.659      9.550      3.486
Cd      4.008      8.365      5.723
Se      2.814      7.980      7.989
Cd      4.951      1.000      0.194
Se      6.560      0.617      2.184
Cd      4.755      0.935      6.178
Se      5.005      0.433      8.826
Se      4.616      2.910     -1.502
Cd      5.459      2.638      3.270
Se      6.347      2.979      5.791
Cd      5.244      2.988      8.466
Cd      4.928      5.225     -0.399
Se      5.719      5.228      2.232
Cd      5.033      5.170      5.110
Se      4.897      4.958     10.085
Se      5.049      7.852     -0.464
Cd      4.939      7.759      2.183
Se      6.363      7.207      6.054
Cd      5.195      6.648      8.221

* * *

# (CsI)10 clusters by shape (±1.7 kJ/mol)

shape,neighbours per atom,length × width × height (Å),energy above the lowest of the shapes tried (kJ/mol)
stack of 2 rings of 10 atoms,3.0,11.8 × 11.2 × 3.7,136
block of 2 × 2 × 5 atoms,3.6,14.9 × 3.8 × 3.8,0
hollow cage,3.0,11.1 × 10.0 × 7.9,111

Lowest (Å):
20
Cs10I10
I       1.909      1.772      7.433
Cs     -1.718      1.815      7.400
Cs      1.765     -1.851      7.383
I      -1.861     -1.808      7.436
Cs      1.951      1.775      3.733
I      -1.792      1.876      3.739
I       1.852     -1.972      3.715
I       1.923      1.782      0.007
Cs      1.769     -1.933     -0.015
Cs     -1.891     -1.868      3.735
Cs     -1.796      1.866      0.020
I      -1.953     -1.852     -0.002
Cs      1.915      1.862     -3.719
I      -1.830      1.951     -3.702
I       1.834     -1.882     -3.740
I       1.852      1.864     -7.421
Cs      1.744     -1.761     -7.404
Cs     -1.909     -1.794     -3.736
Cs     -1.773      1.874     -7.366
I      -1.883     -1.750     -7.436

* * *

# (SiC)5 clusters by shape (±0.4 kcal/mol)

shape       neighbours per atom  length × width × height (Å)  energy above the lowest (kcal/mol)
flat sheet  2.6                  7.2 × 2.3 × 0.0              152.9
flat ring   2.0                  5.5 × 5.2 × 0.0              123.7
irregular   2.6                  4.5 × 4.3 × 2.5              0.0

Lowest (Å):
C (1.76, 0.47, 3.67); Si (1.00, -3.27, 2.44); Si (2.00, -1.49, 1.13); C (1.69, 0.29, 1.11); Si (2.32, -3.55, 0.33); C (2.01, -0.86, 4.03); C (1.67, 0.65, 2.30); Si (1.88, 0.25, 5.46); Si (3.64, -2.82, 2.33); C (2.16, -1.93, 3.09)

* * *

# (ZnS)6 clusters by shape (from a machine-learned potential, ±0.4 kcal/mol)

| shape | neighbours per atom | length × width × height (Å) | energy above the lowest (kcal/mol) |
| --- | --- | --- | --- |
| six-sided drum | 3.0 | 4.9 × 4.3 × 2.7 | 0.0 |
| flat ring | 2.0 | 8.5 × 7.3 × 0.1 | 41.7 |

Lowest (Å):
atom,x,y,z
Zn,0.690,1.059,1.239
Zn,-2.011,-0.143,-0.268
Zn,0.039,1.315,-1.450
Zn,-0.428,-1.963,-1.648
S,-1.887,-2.339,0.238
Zn,0.220,-2.220,1.041
S,-1.286,1.857,0.492
Zn,2.271,-0.764,-0.138
S,1.546,-2.763,-0.900
S,2.147,1.433,-0.648
S,1.569,-0.802,2.169
S,-1.309,-0.103,-2.577

* * *

# LiCl clusters by size (errors not measured)

{"units": "2", "neighbours per atom": "2.0", "mean bond (Å)": "2.19", "binding energy per unit, from single units (kcal/mol)": "25.5"}
{"units": "3", "neighbours per atom": "2.0", "mean bond (Å)": "2.18", "binding energy per unit, from single units (kcal/mol)": "30.9"}
{"units": "4", "neighbours per atom": "3.0", "mean bond (Å)": "2.30", "binding energy per unit, from single units (kcal/mol)": "36.7"}
{"units": "5", "neighbours per atom": "2.8", "mean bond (Å)": "2.28", "binding energy per unit, from single units (kcal/mol)": "36.5"}
{"units": "6", "neighbours per atom": "3.0", "mean bond (Å)": "2.29", "binding energy per unit, from single units (kcal/mol)": "39.4"}
{"units": "8", "neighbours per atom": "3.5", "mean bond (Å)": "2.35", "binding energy per unit, from single units (kcal/mol)": "40.6"}